Computed bond dissociation enthalpies (isolated molecules, 298.15 K, ±0.5 kcal/mol)

CC(=O)OC=CCC#N

bond: radicals formed; bond dissociation enthalpy (kcal/mol)
C-C: methyl radical, [CH3] + N#CCC=CO[C]=O; 95.3
C-O: acetyl radical, C[C]=O + N#CCC=C[O]; 74.8
C-O: CC([O])=O + [CH]=CCC#N; 100.7
C-C: [CH]=COC(C)=O + [CH2]C#N; 95.8
C-C: [CH2]C=COC(C)=O + [C]#N; 103.9
C-H: [CH2]C(=O)OC=CCC#N + hydrogen atom, [H]; 98.4
C-H: CC(=O)O[C]=CCC#N + hydrogen atom, [H]; 113.5
C-H: CC(=O)OC=[C]CC#N + hydrogen atom, [H]; 113.6
C-H: CC(=O)OC=C[CH]C#N + hydrogen atom, [H]; 80.3

CC(=O)OC=CCCN

C-C: methyl radical, [CH3] + NCCC=CO[C]=O; 94.6
C-O: acetyl radical, C[C]=O + NCCC=C[O]; 73.5
C-O: CC([O])=O + [CH]=CCCN; 100.5
C-C: [CH]=COC(C)=O + [CH2]CN; 104.3
C-C: [CH2]C=COC(C)=O + [CH2]N; 67.2
C-N: [CH2]CC=COC(C)=O + amino radical, [NH2]; 86.6
C-H: [CH2]C(=O)OC=CCCN + hydrogen atom, [H]; 98.3
C-H: CC(=O)O[C]=CCCN + hydrogen atom, [H]; 112.4
C-H: CC(=O)OC=[C]CCN + hydrogen atom, [H]; 111.0
C-H: CC(=O)OC=C[CH]CN + hydrogen atom, [H]; 86.4
C-H: CC(=O)OC=CC[CH]N + hydrogen atom, [H]; 92.0
N-H: CC(=O)OC=CCC[NH] + hydrogen atom, [H]; 100.3

CC(=O)OCC=CC=O

C-C: methyl radical, [CH3] + O=[C]OCC=CC=O; 95.5
C-O: acetyl radical, C[C]=O + [O]CC=CC=O; 100.1
C-O: CC([O])=O + [CH2]C=CC=O; 70.7
C-C: [CH2]OC(C)=O + [CH]=CC=O; 101.2
C-C: [CH]=CCOC(C)=O + formyl radical, [CH]=O; 97.7
C-H: [CH2]C(=O)OCC=CC=O + hydrogen atom, [H]; 98.5
C-H: CC(=O)O[CH]C=CC=O + hydrogen atom, [H]; 80.1
C-H: CC(=O)OC[C]=CC=O + hydrogen atom, [H]; 110.8
C-H: CC(=O)OCC=[C]C=O + hydrogen atom, [H]; 110.5
C-H: CC(=O)OCC=C[C]=O + hydrogen atom, [H]; 90.5

CC(=O)OCC=CCF

C-C: methyl radical, [CH3] + O=[C]OCC=CCF; 93.9
C-O: acetyl radical, C[C]=O + [O]CC=CCF; 99.4
C-O: CC([O])=O + [CH2]C=CCF; 73.6
C-C: [CH2]OC(C)=O + [CH]=CCF; 100.6
C-C: [CH]=CCOC(C)=O + [CH2]F; 102.6
C-F: [CH2]C=CCOC(C)=O + fluorine atom, [F]; 97.2
C-H: [CH2]C(=O)OCC=CCF + hydrogen atom, [H]; 98.9
C-H: CC(=O)O[CH]C=CCF + hydrogen atom, [H]; 83.3
C-H: CC(=O)OC[C]=CCF + hydrogen atom, [H]; 110.3
C-H: CC(=O)OCC=[C]CF + hydrogen atom, [H]; 110.3
C-H: CC(=O)OCC=C[CH]F + hydrogen atom, [H]; 84.1

CC(=O)OCC=CO

C-C: methyl radical, [CH3] + O=[C]OCC=CO; 95.9
C-O: acetyl radical, C[C]=O + [O]CC=CO; 101.0
C-O: CC([O])=O + [CH2]C=CO; 77.2
C-C: [CH2]OC(C)=O + [CH]=CO; 106.1
C-O: [CH]=CCOC(C)=O + hydroxyl radical, [OH]; 114.6
C-H: [CH2]C(=O)OCC=CO + hydrogen atom, [H]; 98.7
C-H: CC(=O)O[CH]C=CO + hydrogen atom, [H]; 86.3
C-H: CC(=O)OC[C]=CO + hydrogen atom, [H]; 112.9
C-H: CC(=O)OCC=[C]O + hydrogen atom, [H]; 108.8
O-H: CC(=O)OCC=C[O] + hydrogen atom, [H]; 88.8

CC(=O)OCC=CS

C-C: methyl radical, [CH3] + O=[C]OCC=CS; 94.3
C-O: acetyl radical, C[C]=O + [O]CC=CS; 100.9
C-O: CC([O])=O + [CH2]C=CS; 71.6
C-C: [CH2]OC(C)=O + [CH]=CS; 100.7
C-S: [CH]=CCOC(C)=O + sulfanyl radical, [SH]; 87.6
C-H: [CH2]C(=O)OCC=CS + hydrogen atom, [H]; 98.6
C-H: CC(=O)O[CH]C=CS + hydrogen atom, [H]; 82.3
C-H: CC(=O)OC[C]=CS + hydrogen atom, [H]; 108.8
C-H: CC(=O)OCC=[C]S + hydrogen atom, [H]; 104.9
S-H: CC(=O)OCC=C[S] + hydrogen atom, [H]; 81.3

CC(C)(C)C=CCCl

C-C: methyl radical, [CH3] + C[C](C)C=CCCl; 72.7
C-C: tert-butyl radical, C[C](C)C + [CH]=CCCl; 99.1
C-C: [CH]=CC(C)(C)C + [CH2]Cl; 99.3
C-Cl: [CH2]C=CC(C)(C)C + chlorine atom, [Cl]; 70.4
C-H: [CH2]C(C)(C)C=CCCl + hydrogen atom, [H]; 102.4
C-H: CC(C)(C)[C]=CCCl + hydrogen atom, [H]; 108.5
C-H: CC(C)(C)C=[C]CCl + hydrogen atom, [H]; 108.2
C-H: CC(C)(C)C=C[CH]Cl + hydrogen atom, [H]; 84.5

CC(C)(C)C=CCS

C-C: methyl radical, [CH3] + C[C](C)C=CCS; 73.0
C-C: tert-butyl radical, C[C](C)C + [CH]=CCS; 98.6
C-C: [CH]=CC(C)(C)C + [CH2]S; 94.9
C-S: [CH2]C=CC(C)(C)C + sulfanyl radical, [SH]; 61.1
C-H: [CH2]C(C)(C)C=CCS + hydrogen atom, [H]; 102.3
C-H: CC(C)(C)[C]=CCS + hydrogen atom, [H]; 108.4
C-H: CC(C)(C)C=[C]CS + hydrogen atom, [H]; 109.3
C-H: CC(C)(C)C=C[CH]S + hydrogen atom, [H]; 83.3
S-H: CC(C)(C)C=CC[S] + hydrogen atom, [H]; 87.6